Reaction enthalpies from bond strengths, computed (isolated molecules, 298.15 K, bond dissociation enthalpies in kJ/mol, machine-learned potential, ±2 kJ/mol):

NCc1ccnc(CN)n1 + N (ammonia) → NCc1ccnc(N)n1 + CN (methylamine)
Broken: C-C in NCc1ccnc(CN)n1 395.4, N-H in N (ammonia) 448.6
Formed: C-N in NCc1ccnc(N)n1 463.0, C-H in CN (methylamine) 387.8
ΔH = 844.0 - 850.8 = -6.8 kJ/mol